Dissociation curves of O=CCOC[SiH3] and CNC (dimethylamine), C···C, calculated (isolated molecules, molecules kept rigid in the shapes that they have in contact, zero with the same shapes far apart, machine-learned potential, ±0.004 eV)

distance (Å),interaction energy (eV)
3.01,-0.106
3.21,-0.205
3.41,-0.227
3.61,-0.215
3.81,-0.190
4.11,-0.149
4.41,-0.113
4.91,-0.070
5.41,-0.044
6.41,-0.020
7.41,-0.010
9.41,-0.003